**Bond lengths and angles (computed, gas phase, atoms numbered as in the SMILES, hydrogens last)**

CC(=O)/C=N\COc1ccccc1

bond,length (Å)
C1-C2,1.500
C2=O3,1.210
C2-C4,1.517
C4=N5,1.269
N5-C6,1.453
C6-O7,1.415
O7-C8,1.370
C8:C9,1.392
C9:C10,1.394
C10:C11,1.387
C11:C12,1.393
C12:C13,1.386
C13:C8,1.394

angle,value (degrees)
C1-C2-O3,123.8
C1-C2-C4,117.2
O3-C2-C4,118.8
C2-C4-N5,127.7
C4-N5-C6,118.3
N5-C6-O7,115.3
C6-O7-C8,116.8
O7-C8-C9,124.1
O7-C8-C13,115.4
C9-C8-C13,120.4
C8-C9-C10,119.1
C9-C10-C11,121.0
C10-C11-C12,119.3
C11-C12-C13,120.4

CC(=O)/C=N/CS

bond,length (Å)
C1-C2,1.499
C2=O3,1.213
C2-C4,1.497
C4=N5,1.270
N5-C6,1.448
C6-S7,1.810

angle,value (degrees)
C1-C2-O3,123.6
C1-C2-C4,118.1
O3-C2-C4,118.3
C2-C4-N5,120.7
C4-N5-C6,116.9
N5-C6-S7,110.9